Computed positions (nm) and forces (kJ/mol/nm, ±9), distorted molecules. Atoms in the order of the SMILES, hydrogens last

## S/C=C/C=C/C=C\Cl

Energy above the relaxed shape: 25.4 kJ/mol

{"atoms": ["S", "C", "C", "C", "C", "C", "C", "Cl", "H", "H", "H", "H", "H", "H", "H"],
 "positions": [[0.2278, 0.3677, -0.0326], [0.1242, 0.2345, -0.0771], [0.0857, 0.132, 0.0006], [-0.0005, 0.0265, -0.0468], [-0.0398, -0.0778, 0.0293], [-0.1262, -0.1822, -0.02], [-0.1744, -0.2944, 0.0457], [-0.1263, -0.3186, 0.2134], [0.2487, 0.3297, 0.0939], [0.0907, 0.2409, -0.18], [0.1197, 0.1262, 0.1035], [-0.0346, 0.0328, -0.1496], [-0.0059, -0.0847, 0.1319], [-0.1603, -0.1749, -0.1226], [-0.234, -0.3637, 0.0073]],
 "forces": [[-17.0, -17.0, -3.0], [28.0, 58.0, -38.0], [-37.0, -72.0, 25.0], [-3.0, 25.0, -57.0], [-117.0, -293.0, 199.0], [-1030.0, -1827.0, 427.0], [3734.0, 4824.0, 1552.0], [-352.0, -189.0, -588.0], [-2.0, -3.0, -6.0], [3.0, -3.0, 15.0], [5.0, 0.0, 4.0], [-2.0, 5.0, -8.0], [-4.0, -1.0, 2.0], [39.0, 111.0, -87.0], [-2246.0, -2617.0, -1439.0]]}

## CN(C)[C@@H]1O[C@@H]1C1CCC1

Energy above the relaxed shape: 96.8 kJ/mol

{"atoms": ["C", "N", "C", "C", "O", "C", "C", "C", "C", "C", "H", "H", "H", "H", "H", "H", "H", "H", "H", "H", "H", "H", "H", "H", "H"],
 "positions": [[0.0928, -0.1926, -0.0947], [0.1315, -0.1249, 0.0212], [0.2501, -0.1773, 0.0871], [0.1575, 0.0054, -0.0303], [0.1636, 0.1098, 0.0648], [0.0534, 0.1082, -0.0281], [-0.0823, 0.0842, 0.0286], [-0.1613, 0.2053, 0.0832], [-0.2892, 0.1421, 0.0242], [-0.1988, 0.0597, -0.0701], [0.0645, -0.3103, -0.0459], [-0.0015, -0.1713, -0.1329], [0.1651, -0.2248, -0.1642], [0.2801, -0.1089, 0.1661], [0.3342, -0.1902, 0.0173], [0.2269, -0.2739, 0.1314], [0.2362, 0.0113, -0.1062], [0.0597, 0.187, -0.1029], [-0.0767, 0.0046, 0.1027], [-0.1343, 0.2963, 0.0294], [-0.1573, 0.2245, 0.1902], [-0.3384, 0.0779, 0.0971], [-0.363, 0.2081, -0.0206], [-0.1819, 0.1125, -0.1641], [-0.2264, -0.0433, -0.0914]],
 "forces": [[-1188.0, -6892.0, 2761.0], [491.0, 1969.0, 136.0], [-33.0, -173.0, -155.0], [319.0, 798.0, 660.0], [23.0, 185.0, 2.0], [13.0, -18.0, 11.0], [26.0, 0.0, 8.0], [-3.0, 1.0, -1.0], [17.0, -14.0, -2.0], [-12.0, 15.0, 26.0], [594.0, 2597.0, -1392.0], [-1243.0, 1141.0, -805.0], [1156.0, 428.0, -1170.0], [-62.0, 28.0, -44.0], [-13.0, 7.0, 11.0], [-35.0, -30.0, -36.0], [-11.0, -23.0, 12.0], [-13.0, -10.0, 4.0], [-9.0, -4.0, -1.0], [1.0, -4.0, 5.0], [0.0, -2.0, -8.0], [-2.0, 1.0, -2.0], [-13.0, 9.0, -9.0], [4.0, 1.0, -5.0], [-9.0, -10.0, -10.0]]}